Conformers, calculated (isolated molecules, atoms numbered as in the SMILES, hydrogens last, ±0.1 kcal/mol)

CSc1ccc2c(C3CC3)c[nH]c2c1

| conformer | shape | relative energy (kcal/mol) |
| --- | --- | --- |
| 1 | C1-S2-C3-C4 178°; C6-C7-C8-C9 -147° | 0.00 |
| 2 | C1-S2-C3-C4 67°; C6-C7-C8-C9 78° | 0.27 |
| 3 | C1-S2-C3-C4 -70°; C6-C7-C8-C9 79° | 0.28 |
| 4 | C1-S2-C3-C4 63°; C6-C7-C8-C9 -36° | 0.90 |

C[C@@H]1C[C@@H](/C=C(/N)CCC#N)S[C@H]1[C@@H](C)c1cnon1

| conformer | shape | relative energy (kcal/mol) |
| --- | --- | --- |
| 1 | C3-C4-C5-C6 -144°; C5-C6-N7-H29 15°; C5-C6-C8-C9 -86°; C6-C8-C9-C10 -62°; S12-C13-C14-C15 -61° | 0.00 |
| 2 | C3-C4-C5-C6 -137°; C5-C6-N7-H29 11°; C5-C6-C8-C9 100°; C6-C8-C9-C10 177°; S12-C13-C14-C15 -61° | 0.60 |
| 3 | C3-C4-C5-C6 -131°; C5-C6-N7-H29 140°; C5-C6-C8-C9 95°; C6-C8-C9-C10 175°; S12-C13-C14-C15 -62° | 0.61 |
| 4 | C3-C4-C5-C6 -128°; C5-C6-N7-H29 135°; C5-C6-C8-C9 99°; C6-C8-C9-C10 -70°; S12-C13-C14-C15 -57° | 1.89 |
| 5 | C3-C4-C5-C6 -134°; C5-C6-N7-H29 140°; C5-C6-C8-C9 97°; C6-C8-C9-C10 177°; S12-C13-C14-C15 -172° | 3.36 |

C[C@@H]1C[C@@H](/C=C(\N)CCC#N)S[C@@H]1[C@@H](C)c1cnon1

| conformer | shape | relative energy (kcal/mol) |
| --- | --- | --- |
| 1 | C3-C4-C5-C6 66°; C5-C6-N7-H29 28°; C5-C6-C8-C9 108°; C6-C8-C9-C10 178°; S12-C13-C14-C15 60° | 0.00 |
| 2 | C3-C4-C5-C6 -164°; C5-C6-N7-H29 -164°; C5-C6-C8-C9 103°; C6-C8-C9-C10 178°; S12-C13-C14-C15 59° | 0.98 |
| 3 | C3-C4-C5-C6 -141°; C5-C6-N7-H29 17°; C5-C6-C8-C9 1°; C6-C8-C9-C10 -179°; S12-C13-C14-C15 60° | 1.44 |
| 4 | C3-C4-C5-C6 -148°; C5-C6-N7-H29 12°; C5-C6-C8-C9 -8°; C6-C8-C9-C10 -66°; S12-C13-C14-C15 60° | 1.50 |
| 5 | C3-C4-C5-C6 65°; C5-C6-N7-H29 30°; C5-C6-C8-C9 -103°; C6-C8-C9-C10 -68°; S12-C13-C14-C15 174° | 1.56 |

C[C@@H]1C[C@@H](/C=C(\N)CCC#N)S[C@@H]1[C@H](C)c1cnon1

| conformer | shape | relative energy (kcal/mol) |
| --- | --- | --- |
| 1 | C3-C4-C5-C6 173°; C5-C6-N7-H29 -163°; C5-C6-C8-C9 96°; C6-C8-C9-C10 -62°; S12-C13-C14-C15 64° | 0.00 |
| 2 | C3-C4-C5-C6 172°; C5-C6-N7-H29 -31°; C5-C6-C8-C9 97°; C6-C8-C9-C10 -61°; S12-C13-C14-C15 64° | 0.01 |
| 3 | C3-C4-C5-C6 67°; C5-C6-N7-H29 162°; C5-C6-C8-C9 -101°; C6-C8-C9-C10 68°; S12-C13-C14-C15 179° | 0.33 |
| 4 | C3-C4-C5-C6 -139°; C5-C6-N7-H29 151°; C5-C6-C8-C9 1°; C6-C8-C9-C10 -179°; S12-C13-C14-C15 65° | 0.74 |
| 5 | C3-C4-C5-C6 -150°; C5-C6-N7-H29 -159°; C5-C6-C8-C9 105°; C6-C8-C9-C10 69°; S12-C13-C14-C15 66° | 0.94 |